**Bond strengths of C=CCC#CCS (calculated, isolated molecules, 298.15 K, ±1.8 kJ/mol)**

bond	radicals formed	bond dissociation enthalpy (kJ/mol)
C-S	[CH2]C#CCC=C + sulfanyl radical, [SH]	259
C-H	C=C[CH]C#CCS + hydrogen atom, [H]	330
C-H	C=CCC#C[CH]S + hydrogen atom, [H]	350
S-H	C=CCC#CC[S] + hydrogen atom, [H]	366
C-C	vinyl radical, [CH]=C + [CH2]C#CCS	372
C-H	C=[C]CC#CCS + hydrogen atom, [H]	457
C-C	allyl radical, [CH2]C=C + [C]#CCS	462
C-H	[CH]=CCC#CCS + hydrogen atom, [H]	468
C-C	[C]#CCC=C + [CH2]S	489